Tautomers, computed (isolated molecules, 298.15 K, machine-learned potential, ±0.7 kcal/mol)

tautomer A: tautomer B, ΔH (A to B) (kcal/mol), ΔG (A to B) (kcal/mol)
Cc1cc(N)c(NO)c(B(O)O)c1C(=O)O: CC1=CC(=N)C(NO)=C(B(O)O)C1C(=O)O, 23.1, 23.7
Cc1cc(N)c(NO)c(B(O)O)c1C(=O)O: CC1=CC(=N)C(NO)=C(B(O)O)C1=C(O)O, 43.1, 43.0
Cc1cc(N=C(CCO)c2cc(Sc3nnno3)ns2)c[nH]1: Cc1cc(NC(=CCO)c2cc(Sc3nnno3)ns2)c[nH]1, 5.5, 4.6
Cc1cc(N=C(CCO)c2cc(Sc3nnno3)ns2)c[nH]1: CC1=CC(=NC(CCO)=C2CC(Sc3nnno3)=NS2)C=N1, 34.9, 34.1
Cc1cc(N=C(CCO)c2cc(Sc3nnno3)ns2)c[nH]1: CC1=CC(=NC(CCO)=C2C=C(Sc3nnno3)NS2)C=N1, 37.7, 37.4
Cc1cc(NC(=O)C(F)C(F)(F)F)cc(OC(=O)C2CCC2N)c1: Cc1cc(N=C(O)C(F)C(F)(F)F)cc(OC(O)=C2CCC2N)c1, 33.1, 33.9
Cc1cc(NC(=O)C(F)C(F)(F)F)cc(OC(=O)C2CCC2N)c1: Cc1cc(NC(O)=C(F)C(F)(F)F)cc(OC(O)=C2CCC2N)c1, 49.1, 49.1
Cc1cc(NC(=O)C(F)C(F)(F)F)cc(OC(=O)C2CCC2N)c1: Cc1cc(NC(O)=C(F)C(F)(F)F)cc(OC(=O)C2CCC2N)c1, 27.1, 26.8
Cc1cc(NC(=O)C(F)C(F)(F)F)cc(OC(=O)C2CCC2N)c1: Cc1cc(NC(=O)C(F)C(F)(F)F)cc(OC(O)=C2CCC2N)c1, 21.9, 22.2
Cc1cc(NC(C)(C)C)ccc1C=NO: CC1=CC(=NC(C)(C)C)C=CC1=CNO, 29.6, 29.4
Cc1cc(NC(C)(C)C)ccc1C=NO: Cc1cc(NC(C)(C)C)ccc1CN=O, 17.4, 16.9
Cc1cc(NC=O)cc(C(F)(F)CC[Si](C)(C)C)c1OC(F)(F)F: Cc1cc(N=CO)cc(C(F)(F)CC[Si](C)(C)C)c1OC(F)(F)F, 10.9, 11.0
Cc1cc(NN)ccc1C=NO: CC1=CC(=NN)C=CC1=CNO, 20.7, 20.5
Cc1cc(NN)ccc1C=NO: Cc1cc(NN)ccc1CN=O, 17.4, 16.9
Cc1cc(O)c(N(C)C)cc1C=NO: CC1=CC(=O)C(N(C)C)=CC1=CNO, 21.7, 21.8
Cc1cc(O)c(N(C)C)cc1C=NO: C=C1C=C(O)C(N(C)C)C=C1C=NO, 29.0, 29.6
Cc1cc(O)c(N(C)C)cc1C=NO: Cc1cc(O)c(N(C)C)cc1CN=O, 17.5, 17.5
Cc1cc(O)c(N(C)C)cc1C=NO: C=C1C=C(O)C(N(C)C)=CC1C=NO, 32.3, 33.1
Cc1cc(O)c([N+](=O)[O-])c(C=NO)c1: CC1=CC(=CN=O)C(=[N+]([O-])O)C(=O)C1, 34.4, 34.9
Cc1cc(O)c([N+](=O)[O-])c(C=NO)c1: CC1=CC(=C=NO)C(=[N+]([O-])O)C(O)=C1, 43.1, 42.8
Cc1cc(O)c([N+](=O)[O-])c(C=NO)c1: C=C1C=C(O)C([N+](=O)[O-])C(C=NO)=C1, 21.6, 22.3
Cc1cc(O)c([N+](=O)[O-])c(C=NO)c1: C=C1C=C(O)C(=[N+]([O-])O)C(CN=O)=C1, 43.4, 44.1